Geometry (computed, gas phase, Å, at the energy minimum)

12
C3H6BrNO
H -1.567 -0.955 0.689
H 1.662 -0.981 0.648
H 1.384 1.784 0.275
C -1.280 -0.834 -0.347
H -1.782 -1.478 -1.054
C 1.036 -0.098 0.534
O 1.911 0.981 0.282
H 0.480 0.045 1.463
C 0.084 -0.327 -0.604
Br -1.397 1.873 0.499
H 0.561 -0.557 -1.549
N -1.092 0.546 -0.835

Structure: OC[C@H]1C[N@@]1Br

28
C9H16N2O
H 1.284 -1.066 -2.142
H 2.817 -1.815 -1.684
H -0.113 0.700 -1.644
N -2.157 -0.089 1.409
H -1.115 2.599 0.425
C 2.377 0.002 -0.618
C 1.213 0.687 0.089
H -3.395 1.568 1.149
N 1.292 -2.143 -0.306
H -2.094 -1.008 0.994
H 1.615 1.459 0.753
C -0.857 0.589 1.286
O -2.256 1.172 -0.524
H -0.454 -2.263 0.808
C 1.946 -1.290 -1.292
H 2.821 0.678 -1.351
H -3.872 0.134 0.196
C -1.031 1.564 0.080
H 3.147 -0.241 0.118
C 0.368 -0.273 0.947
C -3.033 0.709 0.576
C 0.048 -1.542 0.161
H -0.657 1.155 2.197
H -0.633 -1.307 -0.672
C 0.177 1.358 -0.826
H 0.549 2.285 -1.260
H 0.914 -0.572 1.843
H 1.098 -3.048 -0.712

Structure: C1C[C@H]2C[C@H]3OCN[C@H]3[C@H]2CN1

51
C16H27N5O3
N -0.776 1.097 -1.803
H -1.040 1.849 -1.180
H 1.194 -1.259 -1.227
C -2.376 -3.072 -2.050
N -0.659 -3.202 2.235
H -1.604 -0.396 -0.496
C 0.697 1.356 3.368
C -1.525 -0.133 -1.558
C 0.732 0.877 0.864
H 0.375 0.513 -4.490
C 1.625 -0.808 -3.320
O 1.089 -0.536 1.074
C -0.692 -1.177 -2.292
N -1.530 -2.309 2.276
H 2.394 1.495 2.045
H 0.806 0.296 3.610
H -0.733 3.048 5.543
H -0.277 -3.282 -2.404
C -0.757 1.806 3.646
H 2.108 0.798 -4.735
N -1.068 -1.090 1.856
H 0.975 2.334 -3.077
N 1.400 1.442 -2.858
H 1.327 2.381 -0.494
H 1.921 1.802 5.226
H 1.364 -1.667 -3.938
H -1.550 1.079 3.499
C 0.757 -0.715 -2.063
H 2.385 0.990 -0.483
O -2.772 -3.085 -3.415
C 1.138 2.201 4.585
H 1.163 2.729 1.804
C 1.314 1.668 2.022
C -0.322 2.150 5.088
H -0.356 0.939 0.862
H -2.486 -4.097 -1.705
C 0.665 0.806 -1.758
H 1.411 3.209 4.271
C 1.355 0.528 -3.997
H -0.987 2.712 3.082
O 0.544 -2.585 1.743
C -0.941 -2.612 -1.855
H -3.056 -2.451 -1.458
H -0.902 -1.082 -3.363
H -2.815 -2.179 -3.726
H -2.539 -0.041 -1.950
C 1.335 1.287 -0.464
C 0.180 -1.330 1.551
H -0.694 -2.714 -0.793
H 2.680 -0.874 -3.058
H -0.480 1.307 5.757

Structure: OCC[C@H]1CN[C@]2(C[C@H](CC3CCC3)Oc3nnno3)NCC[C@H]12

23
C8H8N4O2S
N -1.357 -3.893 -1.897
C -1.791 1.203 0.339
C 0.974 1.269 0.302
H -1.618 -0.921 0.605
C 0.547 -2.287 0.746
H 1.926 3.607 0.223
C 0.302 0.063 0.471
H 1.342 -2.962 1.053
H 0.490 4.469 0.212
C -0.038 -2.764 -0.549
C -1.086 0.010 0.488
H 2.668 0.437 0.447
H -1.690 3.325 0.044
N -1.046 -3.593 -0.609
O 2.338 1.328 0.295
N 0.967 3.635 -0.084
C -1.130 2.409 0.168
O 1.149 -1.018 0.617
S 0.527 -2.338 -2.089
N -0.641 -3.325 -2.787
C 0.265 2.457 0.146
H -2.870 1.181 0.350
H -0.230 -2.292 1.511

Structure: Nc1cccc(OCc2nnns2)c1O

38
C13H23NS
C 0.242 0.197 -1.239
H -2.830 1.796 -1.654
H 1.097 -2.300 2.276
H 1.486 2.747 -2.015
H -3.225 -0.892 0.854
H -0.500 2.207 -0.930
H -2.167 -0.045 1.974
H 1.044 -2.200 -0.751
C -1.165 -1.125 0.419
C 1.134 -1.675 0.204
H -1.189 -1.989 2.417
C 0.205 -0.442 0.169
S 2.002 2.671 0.272
C 0.615 -2.564 1.335
H 2.394 -0.067 -1.294
H -0.231 1.287 1.381
H 0.470 -0.063 2.256
H 2.187 -1.427 0.332
H -1.453 -1.570 -0.539
C -0.897 -2.280 1.407
H -0.042 -0.632 -1.901
H -1.491 -3.156 1.149
H -0.669 1.584 -2.569
C 1.651 0.618 -1.699
C 2.095 2.054 -1.436
H 2.154 1.549 2.279
H 3.124 2.161 -1.779
C 0.533 0.510 1.325
H -3.402 1.369 0.402
C -2.322 -0.268 0.915
H 2.700 0.488 1.004
H 0.833 -3.615 1.154
C -0.760 1.320 -1.510
C 1.904 1.178 1.284
H -2.524 0.069 -1.709
N -2.481 1.003 0.218
H 1.699 0.496 -2.785
C -2.221 1.004 -1.217

Structure: C1C[C@H]2CNCC[C@H]3CCSCC[C@]32C1

38
C13H23NS
H 0.931 1.993 -3.046
C 1.181 1.371 -2.187
H 2.341 -0.993 -0.782
C -1.681 -1.709 -0.295
H 0.317 2.760 -0.781
H 2.195 0.694 0.348
C 1.210 2.139 -0.873
C 1.492 -2.165 0.780
H 1.073 -2.041 -1.320
H 0.716 0.734 2.292
H -2.531 2.192 1.807
H -1.653 0.861 2.573
H -2.016 -1.469 -1.310
C 0.386 -0.162 -0.452
C -0.917 -0.518 0.299
H -0.426 -3.224 -1.252
H -0.636 -0.827 1.312
H -1.895 1.303 -0.423
H 2.080 2.789 -0.764
C 0.131 0.297 -1.910
H 2.415 -2.741 0.761
H -0.860 0.743 -2.004
C 1.352 -1.369 -0.510
H -2.583 -1.828 0.309
H 0.174 -0.538 -2.611
C -1.681 1.518 1.688
C -1.900 0.657 0.456
C 1.169 1.044 0.199
H -0.462 2.992 2.346
H 2.153 0.912 -2.382
C 0.751 1.567 1.573
N -0.485 2.335 1.580
H -1.693 -3.867 -0.248
H 1.547 2.235 1.908
S 0.146 -3.374 1.072
H 1.533 -1.496 1.641
C -0.962 -3.061 -0.321
H -2.910 0.246 0.529

Structure: C1C[C@H]2CNCC[C@H]3CCSCC[C@@]32C1